## Bond strengths (calculated, isolated molecules, 298.15 K, some bonds left out, ±0.5 kcal/mol)

### CSC1(C)CCCC1

{"bond": "C-S", "radicals_formed": "C[S] + C[C]1CCCC1", "bond_dissociation_enthalpy_kcal_per_mol": 69.1}
{"bond": "C-S", "radicals_formed": "[CH3] + CC1([S])CCCC1", "bond_dissociation_enthalpy_kcal_per_mol": 73.5}
{"bond": "C-C", "radicals_formed": "CS[C]1CCCC1 + [CH3]", "bond_dissociation_enthalpy_kcal_per_mol": 81.1}
{"bond": "C-H", "radicals_formed": "[CH2]SC1(C)CCCC1 + [H]", "bond_dissociation_enthalpy_kcal_per_mol": 93.0}
{"bond": "C-H", "radicals_formed": "CSC1(C)[CH]CCC1 + [H]", "bond_dissociation_enthalpy_kcal_per_mol": 96.1}
{"bond": "C-H", "radicals_formed": "CSC1(C)C[CH]CC1 + [H]", "bond_dissociation_enthalpy_kcal_per_mol": 96.5}
{"bond": "C-H", "radicals_formed": "[CH2]C1(SC)CCCC1 + [H]", "bond_dissociation_enthalpy_kcal_per_mol": 100.6}

### Cc1cnc(P(C)C)s1

{"bond": "C-P", "radicals_formed": "C[P]c1ncc(C)s1 + [CH3]", "bond_dissociation_enthalpy_kcal_per_mol": 69.9}
{"bond": "C-P", "radicals_formed": "Cc1cn[c]s1 + C[P]C", "bond_dissociation_enthalpy_kcal_per_mol": 86.1}
{"bond": "C-H", "radicals_formed": "[CH2]c1cnc(P(C)C)s1 + [H]", "bond_dissociation_enthalpy_kcal_per_mol": 88.0}
{"bond": "C-H", "radicals_formed": "[CH2]P(C)c1ncc(C)s1 + [H]", "bond_dissociation_enthalpy_kcal_per_mol": 98.6}
{"bond": "C-C", "radicals_formed": "[CH3] + CP(C)c1nc[c]s1", "bond_dissociation_enthalpy_kcal_per_mol": 109.1}
{"bond": "C-H", "radicals_formed": "Cc1[c]nc(P(C)C)s1 + [H]", "bond_dissociation_enthalpy_kcal_per_mol": 113.7}

### CC(C)COC(=O)CF

{"bond": "C-C", "radicals_formed": "C[CH]C + [CH2]OC(=O)CF", "bond_dissociation_enthalpy_kcal_per_mol": 89.0}
{"bond": "C-C", "radicals_formed": "[CH3] + C[CH]COC(=O)CF", "bond_dissociation_enthalpy_kcal_per_mol": 89.2}
{"bond": "C-C", "radicals_formed": "CC(C)CO[C]=O + [CH2]F", "bond_dissociation_enthalpy_kcal_per_mol": 90.6}
{"bond": "C-O", "radicals_formed": "[CH2]C(C)C + [O]C(=O)CF", "bond_dissociation_enthalpy_kcal_per_mol": 92.2}
{"bond": "C-H", "radicals_formed": "CC(C)COC(=O)[CH]F + [H]", "bond_dissociation_enthalpy_kcal_per_mol": 93.4}
{"bond": "C-H", "radicals_formed": "C[C](C)COC(=O)CF + [H]", "bond_dissociation_enthalpy_kcal_per_mol": 97.2}
{"bond": "C-H", "radicals_formed": "CC(C)[CH]OC(=O)CF + [H]", "bond_dissociation_enthalpy_kcal_per_mol": 98.8}
{"bond": "C-O", "radicals_formed": "CC(C)C[O] + O=[C]CF", "bond_dissociation_enthalpy_kcal_per_mol": 99.5}
{"bond": "C-H", "radicals_formed": "[CH2]C(C)COC(=O)CF + [H]", "bond_dissociation_enthalpy_kcal_per_mol": 102.0}
{"bond": "C-F", "radicals_formed": "[CH2]C(=O)OCC(C)C + [F]", "bond_dissociation_enthalpy_kcal_per_mol": 104.5}

### CC(=O)CNS(=O)(=O)c1cccc(CN)c1

{"bond": "C-N", "radicals_formed": "[CH2]c1cccc(S(=O)(=O)NCC(C)=O)c1 + [NH2]", "bond_dissociation_enthalpy_kcal_per_mol": 74.3}
{"bond": "N-S", "radicals_formed": "CC(=O)C[NH] + NCc1cccc([S](=O)=O)c1", "bond_dissociation_enthalpy_kcal_per_mol": 75.3}
{"bond": "C-H", "radicals_formed": "CC(=O)CNS(=O)(=O)c1cccc([CH]N)c1 + [H]", "bond_dissociation_enthalpy_kcal_per_mol": 79.6}
{"bond": "C-C", "radicals_formed": "C[C]=O + [CH2]NS(=O)(=O)c1cccc(CN)c1", "bond_dissociation_enthalpy_kcal_per_mol": 80.6}
{"bond": "C-H", "radicals_formed": "CC(=O)[CH]NS(=O)(=O)c1cccc(CN)c1 + [H]", "bond_dissociation_enthalpy_kcal_per_mol": 83.2}
{"bond": "C-N", "radicals_formed": "[CH2]C(C)=O + [NH]S(=O)(=O)c1cccc(CN)c1", "bond_dissociation_enthalpy_kcal_per_mol": 85.8}
{"bond": "C-S", "radicals_formed": "CC(=O)CN[S](=O)=O + NCc1c[c]ccc1", "bond_dissociation_enthalpy_kcal_per_mol": 86.7}
{"bond": "C-C", "radicals_formed": "[CH3] + NCc1cccc(S(=O)(=O)NC[C]=O)c1", "bond_dissociation_enthalpy_kcal_per_mol": 87.4}
{"bond": "C-C", "radicals_formed": "CC(=O)CNS(=O)(=O)c1c[c]ccc1 + [CH2]N", "bond_dissociation_enthalpy_kcal_per_mol": 96.6}
{"bond": "C-H", "radicals_formed": "[CH2]C(=O)CNS(=O)(=O)c1cccc(CN)c1 + [H]", "bond_dissociation_enthalpy_kcal_per_mol": 96.7}
{"bond": "N-H", "radicals_formed": "CC(=O)CNS(=O)(=O)c1cccc(C[NH])c1 + [H]", "bond_dissociation_enthalpy_kcal_per_mol": 100.4}
{"bond": "N-H", "radicals_formed": "CC(=O)C[N]S(=O)(=O)c1cccc(CN)c1 + [H]", "bond_dissociation_enthalpy_kcal_per_mol": 106.0}
{"bond": "C-H", "radicals_formed": "CC(=O)CNS(=O)(=O)c1cc[c]c(CN)c1 + [H]", "bond_dissociation_enthalpy_kcal_per_mol": 112.8}
{"bond": "C-H", "radicals_formed": "CC(=O)CNS(=O)(=O)c1c[c]cc(CN)c1 + [H]", "bond_dissociation_enthalpy_kcal_per_mol": 112.9}
{"bond": "C-H", "radicals_formed": "CC(=O)CNS(=O)(=O)c1[c]c(CN)ccc1 + [H]", "bond_dissociation_enthalpy_kcal_per_mol": 114.0}
{"bond": "C-H", "radicals_formed": "CC(=O)CNS(=O)(=O)c1[c]ccc(CN)c1 + [H]", "bond_dissociation_enthalpy_kcal_per_mol": 114.8}

### OCc1ccncc1O

{"bond": "C-H", "radicals_formed": "O[CH]c1ccncc1O + [H]", "bond_dissociation_enthalpy_kcal_per_mol": 82.8}
{"bond": "C-O", "radicals_formed": "[OH] + [CH2]c1ccncc1O", "bond_dissociation_enthalpy_kcal_per_mol": 84.0}
{"bond": "O-H", "radicals_formed": "[O]c1cnccc1CO + [H]", "bond_dissociation_enthalpy_kcal_per_mol": 88.4}
{"bond": "C-C", "radicals_formed": "[CH2]O + Oc1[c]ccnc1", "bond_dissociation_enthalpy_kcal_per_mol": 102.6}
{"bond": "C-H", "radicals_formed": "OCc1ccn[c]c1O + [H]", "bond_dissociation_enthalpy_kcal_per_mol": 108.1}
{"bond": "C-H", "radicals_formed": "OCc1c[c]ncc1O + [H]", "bond_dissociation_enthalpy_kcal_per_mol": 108.3}
{"bond": "C-H", "radicals_formed": "OCc1[c]cncc1O + [H]", "bond_dissociation_enthalpy_kcal_per_mol": 112.5}
{"bond": "C-O", "radicals_formed": "OCc1[c]cncc1 + [OH]", "bond_dissociation_enthalpy_kcal_per_mol": 114.0}

### C=CCN=CCc1ccccc1

{"bond": "C-N", "radicals_formed": "[CH2]C=C + [N]=CCc1ccccc1", "bond_dissociation_enthalpy_kcal_per_mol": 60.4}
{"bond": "C-H", "radicals_formed": "C=C[CH]N=CCc1ccccc1 + [H]", "bond_dissociation_enthalpy_kcal_per_mol": 77.3}
{"bond": "C-C", "radicals_formed": "[CH]=NCC=C + [CH2]c1ccccc1", "bond_dissociation_enthalpy_kcal_per_mol": 78.3}
{"bond": "C-H", "radicals_formed": "C=CCN=C[CH]c1ccccc1 + [H]", "bond_dissociation_enthalpy_kcal_per_mol": 81.6}
{"bond": "C-C", "radicals_formed": "[CH]=C + [CH2]N=CCc1ccccc1", "bond_dissociation_enthalpy_kcal_per_mol": 88.7}
{"bond": "C-C", "radicals_formed": "[CH2]C=NCC=C + [c]1ccccc1", "bond_dissociation_enthalpy_kcal_per_mol": 91.9}
{"bond": "C-H", "radicals_formed": "C=CCN=[C]Cc1ccccc1 + [H]", "bond_dissociation_enthalpy_kcal_per_mol": 97.7}
{"bond": "C-H", "radicals_formed": "C=[C]CN=CCc1ccccc1 + [H]", "bond_dissociation_enthalpy_kcal_per_mol": 108.7}
{"bond": "C-H", "radicals_formed": "[CH]=CCN=CCc1ccccc1 + [H]", "bond_dissociation_enthalpy_kcal_per_mol": 111.6}
{"bond": "C-H", "radicals_formed": "C=CCN=CCc1c[c]ccc1 + [H]", "bond_dissociation_enthalpy_kcal_per_mol": 112.6}
{"bond": "C-H", "radicals_formed": "C=CCN=CCc1[c]cccc1 + [H]", "bond_dissociation_enthalpy_kcal_per_mol": 112.6}
{"bond": "C-H", "radicals_formed": "C=CCN=CCc1cc[c]cc1 + [H]", "bond_dissociation_enthalpy_kcal_per_mol": 112.9}

### CCC1CC(CN)OC1=O

{"bond": "C-C", "radicals_formed": "CCC1C[CH]OC1=O + [CH2]N", "bond_dissociation_enthalpy_kcal_per_mol": 83.3}
{"bond": "C-C", "radicals_formed": "[CH2]C + NCC1C[CH]C(=O)O1", "bond_dissociation_enthalpy_kcal_per_mol": 84.0}
{"bond": "C-N", "radicals_formed": "[CH2]C1CC(CC)C(=O)O1 + [NH2]", "bond_dissociation_enthalpy_kcal_per_mol": 87.9}
{"bond": "C-C", "radicals_formed": "[CH3] + [CH2]C1CC(CN)OC1=O", "bond_dissociation_enthalpy_kcal_per_mol": 90.7}
{"bond": "C-H", "radicals_formed": "CC[C]1CC(CN)OC1=O + [H]", "bond_dissociation_enthalpy_kcal_per_mol": 90.9}
{"bond": "C-H", "radicals_formed": "CCC1CC([CH]N)OC1=O + [H]", "bond_dissociation_enthalpy_kcal_per_mol": 92.1}
{"bond": "C-H", "radicals_formed": "CCC1C[C](CN)OC1=O + [H]", "bond_dissociation_enthalpy_kcal_per_mol": 97.1}
{"bond": "C-H", "radicals_formed": "C[CH]C1CC(CN)OC1=O + [H]", "bond_dissociation_enthalpy_kcal_per_mol": 99.1}
{"bond": "C-H", "radicals_formed": "CCC1[CH]C(CN)OC1=O + [H]", "bond_dissociation_enthalpy_kcal_per_mol": 99.7}
{"bond": "N-H", "radicals_formed": "CCC1CC(C[NH])OC1=O + [H]", "bond_dissociation_enthalpy_kcal_per_mol": 101.1}
{"bond": "C-H", "radicals_formed": "[CH2]CC1CC(CN)OC1=O + [H]", "bond_dissociation_enthalpy_kcal_per_mol": 101.8}